## Conformers of O=C1CCCCN1c1ccccc1, computed (isolated molecules, atoms numbered as in the SMILES, hydrogens last, ±0.004 eV)

conformer,shape,energy above the lowest (eV)
1,C6-N7-C8-C9 34°,0.000
2,C6-N7-C8-C9 -35°,0.071